Distorted molecules: calculated positions (Å) and forces (eV/Å, ±0.009); atoms in the order of the SMILES, hydrogens last

O=C(COc1ccccc1)OP(=O)(O)O

Energy above the relaxed shape: 0.501 eV

atom x y z Fx Fy Fz
O1 2.230 -1.959 0.459 4.794 -4.814 6.541
C2 1.679 -1.374 -0.307 -5.952 5.562 -8.002
C3 0.568 -1.934 -1.266 0.538 -0.172 0.588
O4 -0.341 -1.005 -1.783 0.242 -0.007 0.249
C5 -1.108 -0.319 -0.879 0.022 0.005 -0.044
C6 -1.854 0.735 -1.408 0.014 -0.023 0.036
C7 -2.649 1.500 -0.572 0.007 -0.024 0.006
C8 -2.710 1.226 0.795 -0.004 0.006 0.007
C9 -1.970 0.173 1.310 0.008 0.003 -0.032
C10 -1.165 -0.610 0.479 -0.014 0.024 0.011
O11 1.849 -0.025 -0.640 0.527 -0.579 0.862
P12 2.594 0.975 0.424 -0.396 -0.021 -0.596
O13 2.837 2.256 -0.189 0.079 0.121 0.071
O14 3.833 0.181 0.927 0.096 -0.224 0.132
O15 1.615 0.929 1.659 0.005 0.004 0.167
H16 0.085 -2.731 -0.700 -0.126 -0.062 -0.066
H17 1.073 -2.378 -2.123 0.014 0.041 0.033
H18 -1.783 0.940 -2.465 0.004 0.002 -0.011
H19 -3.221 2.317 -0.986 -0.010 0.020 -0.007
H20 -3.330 1.827 1.445 0.008 -0.008 -0.008
H21 -2.012 -0.056 2.365 -0.002 -0.007 0.022
H22 -0.602 -1.424 0.912 -0.005 -0.007 -0.004
H23 3.604 -0.752 1.082 0.144 0.169 0.057
H24 0.822 1.459 1.526 0.005 -0.008 -0.016

OC=C=CC(F)(F)F

Energy above the relaxed shape: 1.375 eV

atom x y z Fx Fy Fz
O1 2.518 -1.281 0.217 0.415 1.477 -0.525
C2 1.109 -1.461 0.350 4.293 8.069 -0.642
C3 0.404 -0.365 0.484 -4.407 1.192 1.027
C4 -0.690 0.482 0.649 3.407 -1.870 -1.459
C5 -1.385 0.941 -0.588 2.201 1.419 -2.836
F6 -0.972 0.378 -1.796 -0.662 -0.435 2.014
F7 -1.070 2.266 -0.873 -0.778 -0.742 1.139
F8 -2.668 0.811 -0.486 -1.139 0.051 -0.034
H9 2.850 -0.295 0.131 -1.763 -2.941 0.278
H10 0.899 -2.373 0.552 -1.707 -5.827 0.970
H11 -0.936 1.067 1.529 0.140 -0.392 0.067

C=C[C@H](C[C@H](C=C)C(C)=O)OC(C)=O

Energy above the relaxed shape: 0.462 eV

atom x y z Fx Fy Fz
C1 -3.737 0.021 -0.501 -1.264 1.246 -0.766
C2 -2.596 0.592 -0.822 0.100 1.120 -1.014
C3 -1.303 0.133 -0.337 1.515 -0.493 1.121
C4 -0.429 1.238 0.251 0.888 0.510 -2.423
C5 0.911 0.753 0.799 0.212 -1.013 -0.874
C6 0.684 -0.160 1.983 0.557 -0.119 -0.139
C7 1.091 -1.437 2.067 0.130 1.457 -1.415
C8 1.793 1.922 1.232 -0.832 0.314 0.100
C9 3.239 1.642 1.300 1.009 1.130 0.884
O10 1.325 3.005 1.528 0.021 -0.353 -0.135
O11 -0.518 -0.464 -1.381 0.615 1.054 -1.423
C12 -0.780 -1.708 -1.775 -0.819 -1.354 2.752
C13 -0.002 -2.137 -2.965 -0.276 1.645 -0.949
O14 -1.494 -2.426 -1.080 0.535 0.415 -1.477
H15 -3.756 -0.795 0.153 -0.167 -1.139 0.759
H16 -4.680 0.448 -0.877 0.501 -0.450 0.280
H17 -2.560 1.460 -1.490 -0.136 -0.289 0.163
H18 -1.411 -0.630 0.412 -0.360 -0.395 0.393
H19 -0.968 1.753 0.992 -0.721 0.640 1.041
H20 -0.213 1.999 -0.570 -0.319 -0.817 0.923
H21 1.455 0.170 -0.015 -0.563 0.681 0.987
H22 0.186 0.337 2.806 -0.149 -0.178 0.195
H23 1.619 -1.874 1.216 -0.191 -0.064 0.374
H24 0.906 -1.999 2.929 -0.167 -0.837 0.972
H25 3.784 2.486 1.779 -0.484 -0.652 -0.242
H26 3.642 1.517 0.325 0.246 -0.094 -1.041
H27 3.435 0.723 1.814 0.049 -0.519 0.436
H28 -0.507 -1.696 -3.845 0.346 -0.014 0.274
H29 -0.057 -3.177 -3.103 0.091 -1.269 0.153
H30 1.027 -1.757 -2.950 -0.366 -0.161 0.091